Acidities (calculated, gas phase, 298.15 K, ±0.02 eV)

O=C(O)c1cccc(NCCl)c1

ion formed: atom, deprotonation enthalpy (eV)
O=C([O-])c1cccc(NCCl)c1: O, 14.644

CC#Cc1cc(N)on1

CC#Cc1cc([NH-])on1: N, 15.181

COCNC(=O)NCc1ccccc1

COCNC(=O)[N-]Cc1ccccc1: N, 15.249
COC[N-]C(=O)NCc1ccccc1: N, 15.331

N#CCC(O)Cc1ccccc1

N#CCC([O-])Cc1ccccc1: O, 15.430
N#C[CH-]C(O)Cc1ccccc1: C, 15.722

OCc1ccc2ccc(Br)cc2n1

[O-]Cc1ccc2ccc(Br)cc2n1: O, 15.812